# Geometry, computed (gas phase, Å, at the energy minimum)

48
C14H25F2N4OPS
O 0.8203 -1.2411 3.5572
H 0.4977 3.1737 -1.9614
H 2.4212 -1.2311 2.2349
C -3.4119 0.8108 1.8798
C 1.7995 -0.5551 2.8280
N -0.7038 -5.0478 0.7514
H -0.9770 3.9240 -1.3565
H -2.4436 1.3465 -0.6394
H 2.9938 -0.3445 -4.0391
H 0.6750 -1.0381 0.5765
H -2.4000 2.8139 0.3198
C -0.5013 2.9684 -1.5778
H 1.8211 -1.6248 -1.2503
N 0.0192 -4.4419 1.6159
H 0.6350 -0.5036 -3.1396
C -1.1459 -0.2484 1.3658
C -1.8927 1.8589 0.1602
H -1.4848 1.6262 2.2288
F 0.6425 1.4771 2.6254
S -2.0587 -1.4616 0.3289
C -1.9706 1.0463 1.4455
C 1.2301 0.4938 1.8812
H 0.4278 1.2185 -3.4198
C 0.2231 0.7434 -0.5250
C 0.2791 -0.0470 0.7984
H -2.1666 -4.3480 -0.5103
H 2.7824 1.3869 -4.2688
H 2.9993 -0.8550 -0.1571
H 1.8359 0.2445 -5.2226
H -3.9983 0.3276 1.0981
P 1.8353 0.8423 -1.4882
F 2.3088 1.0898 1.2886
H -0.4369 0.1488 -1.1710
N -0.2787 -3.1098 1.6598
C 1.1637 0.4542 -3.1708
H 3.3505 -0.9912 -1.8708
H -3.8861 1.7650 2.1069
H -1.0830 2.4839 -2.3645
H -1.0998 -0.6926 2.3578
N -1.4996 -4.1057 0.2007
H 0.5018 -1.9778 3.0116
H -3.4607 0.1865 2.7723
C -1.2338 -2.9170 0.7686
C 2.5532 -0.8200 -1.1483
C 2.2567 0.4333 -4.2356
H 0.0839 2.6532 0.4495
C -0.4632 2.1056 -0.3233
H 2.4403 -0.0213 3.5287
SMILES: CC[P@](C)[C@H]1[C@@H](C(F)(F)CO)[C@H](Sc2nnn[nH]2)[C@H](C)C[C@@H]1C

48
C14H25F2N4OPS
C -0.3516 0.9846 0.9949
H 2.5504 2.9014 1.2941
H 3.5982 0.2281 -2.0067
H -2.9893 2.0504 1.8803
C 0.9039 -0.9835 -0.1501
H -4.1523 1.2931 0.7737
H -3.1711 0.2851 1.8287
C 0.7779 1.9296 0.5316
H -0.6876 -3.2341 2.9579
C -3.1688 1.1916 1.2300
F -0.9556 -0.8896 3.0815
H -1.7626 3.5117 0.2431
C 1.7951 2.1960 1.6420
S -0.2826 -1.3834 -1.5086
H -1.0739 3.0083 -1.3014
C -3.2146 3.1852 -1.3303
C -1.9067 2.8491 -0.6151
H 2.3189 1.3001 1.9733
H 0.9342 -2.7588 2.4243
H 0.8616 -4.0815 -0.6267
H -1.0757 -3.5897 0.6404
C 2.0034 -0.0006 -0.5854
C 2.7570 -0.4421 -1.8302
C 0.2330 -0.4429 1.1261
H 0.3321 2.8961 0.3034
F -1.8705 -1.6049 1.2333
N 1.5872 -4.6430 -2.4848
H 3.1515 -1.4540 -1.7257
N 0.9978 -3.8289 -1.5967
N 0.9226 -2.8243 -3.5016
H -3.3903 2.5011 -2.1603
C 1.4366 1.4047 -0.7449
H 2.1168 -0.4217 -2.7111
C 0.5988 -2.7111 -2.2292
H -3.1840 4.1988 -1.7275
P -1.8931 1.0776 -0.0923
H 1.3036 2.6310 2.5125
C -0.6656 -1.4288 1.8572
H 1.0696 -0.3496 1.8291
H -4.0669 3.1201 -0.6560
O -0.1825 -3.6608 0.9933
H 2.7172 0.0096 0.2468
C -0.1102 -2.8237 2.1279
H 1.3742 -1.9339 0.0989
H 2.2375 2.0825 -1.0493
N 1.5273 -4.0358 -3.6233
H 0.7078 1.3893 -1.5625
H -0.6588 1.3017 1.9957
SMILES: CC[P@](C)[C@H]1[C@@H](C(F)(F)CO)[C@@H](Sc2nnn[nH]2)[C@@H](C)C[C@@H]1C

17
C6H8O3
H -1.5738 0.4965 1.9924
O -1.3948 2.8040 2.6003
H 0.9156 1.6065 0.9005
C 1.0349 -2.4870 -2.1137
H -0.3373 2.0054 -0.2046
C -0.1703 1.7157 0.8364
C -0.8719 0.4396 1.1702
H 0.8778 -3.5330 -2.3492
C -0.5788 2.8674 1.7135
O 0.1697 -2.2077 -1.0091
H -1.2711 -1.6024 0.8724
C -0.7114 -0.7360 0.5527
H 2.0703 -2.3055 -1.8378
C 0.2112 -0.9355 -0.5789
H -0.0693 3.8212 1.4929
H 0.7787 -1.8580 -2.9621
O 0.9206 -0.0911 -1.0761
SMILES: COC(=O)/C=C\CC=O

27
C13H14
C -1.1270 0.6107 1.8426
H -4.3964 -4.9067 -0.5256
H 4.1640 1.4396 0.3680
C -2.2688 -0.1765 1.9015
C 3.2855 2.0167 0.0679
C 2.0902 1.1183 0.0359
H -3.4028 -1.7464 0.9657
C -2.8569 -3.3029 -0.9673
H -2.1998 -1.7166 -2.1449
H 2.7086 3.2707 -1.6017
C -3.6783 -4.1519 -0.7293
C -0.4749 -0.4986 -0.1814
H -0.9271 -2.7478 -1.5352
H 0.9952 2.1195 1.4969
C -1.6189 -1.2888 -0.1329
H 3.1379 2.7873 0.8260
H 2.1351 0.2869 -0.6613
H -0.9370 1.3489 2.6110
H 3.7211 1.9019 -2.0539
H -2.9684 -0.0496 2.7157
H 4.4396 3.2971 -1.2528
C 3.5561 2.6616 -1.2898
H 0.2118 -0.6229 -1.0098
C 1.0018 1.2922 0.7934
C -0.2049 0.4548 0.8036
C -1.8686 -2.2688 -1.2621
C -2.5169 -1.1287 0.9195
SMILES: C#CCc1cccc(/C=C/CC)c1

27
C13H14
C -1.1304 -0.4250 -3.2173
C 0.1785 -0.1358 1.5209
C -0.4990 -0.3662 0.3185
H -3.7001 -0.2107 1.4046
H 2.0686 -0.4978 2.5140
C -1.9609 0.0068 2.6430
H 2.7570 2.0363 -0.6359
C 1.6476 -0.0909 1.6011
H -0.5356 -0.3298 -4.0913
C 2.5295 0.2513 -1.8012
H 3.5842 -0.0238 -1.7904
C -0.5724 0.0294 2.6870
H -0.0629 0.1909 3.6279
C -2.6302 -0.6648 -1.0268
C -1.8867 -0.3929 0.2657
H -2.5315 0.1490 3.5500
H 1.9481 -0.6704 -1.8099
C 2.5015 0.4271 0.7061
H -3.0469 -1.6743 -0.9966
H 1.1274 1.3921 -0.6196
H 3.5578 0.3605 0.9459
H 2.3296 0.7883 -2.7278
H -3.4800 0.0157 -1.0992
C 2.1788 1.1108 -0.5868
C -2.6181 -0.1963 1.4365
C -1.8153 -0.5329 -2.2316
H 0.0614 -0.5464 -0.5868
SMILES: C#CCc1cccc(/C=C\CC)c1

21
C9H10FN
H 3.2489 -2.6536 -2.4901
C 1.4653 -0.5631 -0.6564
H 0.6043 -0.0787 1.9180
C -1.2492 0.7377 2.5748
H 0.0220 0.3810 -1.8226
C -2.7619 1.4867 0.8410
C -0.3370 0.3499 1.6057
H 3.3325 -0.4630 -1.6599
H -1.0410 0.6172 3.6274
H -3.7060 1.9329 0.5669
C 2.3605 -0.9435 -1.7901
H 1.9352 -0.5678 -2.7275
C 0.3179 0.1051 -0.8147
H 1.7235 -2.8758 -1.9704
C -0.6138 0.5136 0.2432
H 1.7924 -0.8890 0.3242
C -2.4500 1.2987 2.1725
F -3.3349 1.6763 3.1098
H -2.0625 1.2334 -1.1637
C -1.8340 1.0912 -0.1158
N 2.5879 -2.3892 -1.7724
SMILES: NC/C=C/c1ccc(F)cc1